# Conformers (calculated, gas phase, atoms numbered as in the SMILES, hydrogens last, ±0.1 kcal/mol)

## CCCC#CCN

| conformer | shape | ΔE (kcal/mol) |
| --- | --- | --- |
| 1 | C1-C2-C3-C4 63°; C5-C6-N7-H17 57° | 0.00 |
| 2 | C1-C2-C3-C4 63°; C5-C6-N7-H17 57° | 0.02 |
| 3 | C1-C2-C3-C4 -179°; C5-C6-N7-H17 58° | 0.11 |
| 4 | C1-C2-C3-C4 180°; C5-C6-N7-H17 58° | 0.11 |
| 5 | C1-C2-C3-C4 -63°; C5-C6-N7-H17 174° | 1.33 |

18
CCCC#CCN conformer 1, 0.00 kcal/mol
C 0.0214 -2.2437 -0.5280
C 1.3474 -1.5274 -0.7281
C 1.1814 -0.1451 -1.3650
C 0.4150 0.7746 -0.5232
C -0.2104 1.5203 0.1925
C -0.9863 2.3959 1.0823
N -1.8372 1.7047 2.0504
H -0.6393 -1.6622 0.1139
H -0.4854 -2.3932 -1.4821
H 0.1680 -3.2201 -0.0693
H 1.8591 -1.4149 0.2285
H 1.9979 -2.1232 -1.3702
H 2.1619 0.2909 -1.5608
H 0.6823 -0.2468 -2.3311
H -1.6177 3.0506 0.4827
H -0.3049 3.0436 1.6327
H -1.2668 1.0906 2.6174
H -2.4866 1.1054 1.5574

18
CCCC#CCN conformer 2, 0.02 kcal/mol
C 2.0840 -1.3736 0.7480
C 2.1934 0.0803 0.3175
C 1.3104 0.4054 -0.8901
C -0.1160 0.2336 -0.6115
C -1.2862 0.0840 -0.3506
C -2.7204 -0.0322 -0.0495
N -3.4441 1.2366 0.0277
H 2.4037 -2.0405 -0.0535
H 1.0540 -1.6236 0.9998
H 2.7052 -1.5735 1.6195
H 1.9138 0.7357 1.1436
H 3.2267 0.3161 0.0579
H 1.5902 -0.2352 -1.7295
H 1.4852 1.4343 -1.2086
H -3.1986 -0.6494 -0.8095
H -2.8490 -0.5539 0.8982
H -3.3338 1.7359 -0.8455
H -3.0184 1.8200 0.7360

18
CCCC#CCN conformer 3, 0.11 kcal/mol
C -2.5627 1.2420 -1.6889
C -1.2317 1.0844 -0.9708
C -0.8819 -0.3874 -0.7492
C 0.3874 -0.5687 -0.0466
C 1.4406 -0.6811 0.5346
C 2.6942 -0.8312 1.2871
N 2.5348 -1.1359 2.7090
H -3.3722 0.7940 -1.1121
H -2.5401 0.7544 -2.6639
H -2.8056 2.2914 -1.8460
H -0.4333 1.5549 -1.5457
H -1.2613 1.5894 -0.0045
H -0.8381 -0.8999 -1.7126
H -1.6795 -0.8681 -0.1783
H 3.2935 -1.6212 0.8362
H 3.2756 0.0860 1.2007
H 2.0035 -1.9913 2.8082
H 1.9768 -0.4117 3.1428

18
CCCC#CCN conformer 4, 0.11 kcal/mol
C -2.8840 1.4125 0.3958
C -1.5960 0.7633 -0.0859
C -0.6122 0.5383 1.0629
C 0.6313 -0.0910 0.6209
C 1.6477 -0.6085 0.2227
C 2.8626 -1.2510 -0.2987
N 2.7245 -1.8610 -1.6210
H -3.3799 0.7889 1.1405
H -2.6849 2.3821 0.8534
H -3.5797 1.5675 -0.4273
H -1.8105 -0.1953 -0.5598
H -1.1181 1.3865 -0.8427
H -0.3834 1.4950 1.5378
H -1.0818 -0.0844 1.8275
H 3.1902 -2.0218 0.3979
H 3.6659 -0.5166 -0.3471
H 2.4257 -1.1561 -2.2827
H 1.9826 -2.5484 -1.5942

## NC[C@H](C/C=C\c1nccnn1)Cc1nonc1CCl

| conformer | shape | ΔE (kcal/mol) |
| --- | --- | --- |
| 1 | H21-N1-C2-C3 -178°; N1-C2-C3-C4 -178°; C2-C3-C4-C5 60°; C3-C4-C5-C6 94°; C5-C6-C7-N8 154° | 0.00 |
| 2 | H21-N1-C2-C3 53°; N1-C2-C3-C4 -175°; C2-C3-C4-C5 61°; C3-C4-C5-C6 93°; C5-C6-C7-N8 155° | 0.28 |
| 3 | H21-N1-C2-C3 -81°; N1-C2-C3-C4 -169°; C2-C3-C4-C5 63°; C3-C4-C5-C6 86°; C5-C6-C7-N8 -13° | 1.21 |
| 4 | H21-N1-C2-C3 175°; N1-C2-C3-C4 -178°; C2-C3-C4-C5 63°; C3-C4-C5-C6 86°; C5-C6-C7-N8 166° | 1.95 |
| 5 | H21-N1-C2-C3 -82°; N1-C2-C3-C4 52°; C2-C3-C4-C5 168°; C3-C4-C5-C6 132°; C5-C6-C7-N8 -167° | 2.77 |

## O=CC[C@H](CO)Cc1ccc(C(F)(F)F)cc1

| conformer | shape | ΔE (kcal/mol) |
| --- | --- | --- |
| 1 | O1-C2-C3-C4 -16°; C2-C3-C4-C5 68°; C3-C4-C5-O6 -84°; C4-C5-O6-H24 48°; C3-C4-C7-C8 -55°; hydrogen bond O6-H···O1 1.89 Å | 0.00 |
| 2 | O1-C2-C3-C4 -3°; C2-C3-C4-C5 -83°; C3-C4-C5-O6 47°; C4-C5-O6-H24 49°; C3-C4-C7-C8 -176°; hydrogen bond O6-H···O1 2.24 Å | 0.56 |
| 3 | O1-C2-C3-C4 -3°; C2-C3-C4-C5 65°; C3-C4-C5-O6 167°; C4-C5-O6-H24 169°; C3-C4-C7-C8 -55° | 0.94 |
| 4 | O1-C2-C3-C4 120°; C2-C3-C4-C5 -69°; C3-C4-C5-O6 173°; C4-C5-O6-H24 -178°; C3-C4-C7-C8 -66° | 1.30 |
| 5 | O1-C2-C3-C4 0°; C2-C3-C4-C5 67°; C3-C4-C5-O6 170°; C4-C5-O6-H24 87°; C3-C4-C7-C8 -53° | 1.39 |

## CC(C)(C)c1cccc(B(O)O)c1NC(=O)c1nnon1

| conformer | shape | ΔE (kcal/mol) |
| --- | --- | --- |
| 1 | C1-C2-C5-C6 2°; C8-C9-B10-O11 -42°; C9-B10-O11-H34 -16°; C9-B10-O12-H35 -179°; C9-C13-N14-C15 -44° | 0.00 |
| 2 | C1-C2-C5-C6 2°; C8-C9-B10-O11 133°; C9-B10-O11-H34 180°; C9-B10-O12-H35 177°; C9-C13-N14-C15 -42°; hydrogen bond N14-H···N18 2.25 Å | 2.80 |
| 3 | C1-C2-C5-C6 -3°; C8-C9-B10-O11 159°; C9-B10-O11-H34 -180°; C9-B10-O12-H35 179°; C9-C13-N14-C15 -65° | 3.37 |
| 4 | C1-C2-C5-C6 -169°; C8-C9-B10-O11 -13°; C9-B10-O11-H34 178°; C9-B10-O12-H35 -177°; C9-C13-N14-C15 -106°; hydrogen bond N14-H···O12 2.07 Å | 4.84 |
| 5 | C1-C2-C5-C6 3°; C8-C9-B10-O11 155°; C9-B10-O11-H34 177°; C9-B10-O12-H35 179°; C9-C13-N14-C15 -54° | 5.99 |

## O=C(Cc1ccc([N+](=O)[O-])cc1)O/N=C\S

| conformer | shape | ΔE (kcal/mol) |
| --- | --- | --- |
| 1 | O1-C2-C3-C4 -100°; C2-C3-C4-C5 -125°; C6-C7-N8-O9 -1°; O1-C2-O13-N14 -180°; C2-O13-N14-C15 -176° | 0.00 |
| 2 | O1-C2-C3-C4 -98°; C2-C3-C4-C5 63°; C6-C7-N8-O9 2°; O1-C2-O13-N14 -180°; C2-O13-N14-C15 -177° | 0.01 |
| 3 | O1-C2-C3-C4 0°; C2-C3-C4-C5 -90°; C6-C7-N8-O9 0°; O1-C2-O13-N14 -180°; C2-O13-N14-C15 180° | 0.38 |
| 4 | O1-C2-C3-C4 -137°; C2-C3-C4-C5 77°; C6-C7-N8-O9 179°; O1-C2-O13-N14 -2°; C2-O13-N14-C15 164° | 0.50 |

## CC(C)(C)N[C@H](CO)C(=O)O

| conformer | shape | ΔE (kcal/mol) |
| --- | --- | --- |
| 1 | C1-C2-N5-C6 -68°; C2-N5-C6-C7 -102°; N5-C6-C7-O8 -56°; C6-C7-O8-H25 -79°; N5-C6-C9-O10 167°; hydrogen bond O11-H···N5 1.85 Å | 0.00 |
| 2 | C1-C2-N5-C6 -176°; C2-N5-C6-C7 -144°; N5-C6-C7-O8 58°; C6-C7-O8-H25 74°; N5-C6-C9-O10 -165°; hydrogen bond O11-H···N5 1.91 Å | 0.92 |
| 3 | C1-C2-N5-C6 65°; C2-N5-C6-C7 -142°; N5-C6-C7-O8 59°; C6-C7-O8-H25 -179°; N5-C6-C9-O10 -167°; hydrogen bond O11-H···N5 1.89 Å | 1.00 |
| 4 | C1-C2-N5-C6 179°; C2-N5-C6-C7 -112°; N5-C6-C7-O8 -53°; C6-C7-O8-H25 49°; N5-C6-C9-O10 178°; hydrogen bond O8-H···N5 2.25 Å | 3.23 |
| 5 | C1-C2-N5-C6 56°; C2-N5-C6-C7 46°; N5-C6-C7-O8 -81°; C6-C7-O8-H25 -67°; N5-C6-C9-O10 154°; hydrogen bond O8-H···O10 2.16 Å; hydrogen bond O11-H···N5 1.97 Å | 4.10 |